Reaction thermochemistry (calculated, gas phase, 298.15 K, from a machine-learned potential, ±0.04 eV):

| reaction | ΔH (eV) |
| --- | --- |
| CN1CCCCCC1 + ClCl (chlorine) ⇌ CN1CCCCC(Cl)C1 + Cl (hydrogen chloride) | -1.401 |
| CN1CCCCCC1 + ClCl (chlorine) ⇌ ClCN1CCCCCC1 + Cl (hydrogen chloride) | -1.551 |
| CN1CCCOC1C(=O)c1csc(Cc2ccccc2)c1 + ClCl (chlorine) ⇌ O=C(c1csc(Cc2ccccc2)c1)C1OCCCN1CCl + Cl (hydrogen chloride) | -1.403 |
| CN1CCCOC1C(=O)c1csc(Cc2ccccc2)c1 + C (methane) ⇌ Cc1cc(C(=O)C2OCCCN2C)cs1 + Cc1ccccc1 (toluene) | 0.115 |